Calculated reaction energies (isolated molecules, 298.15 K, ±0.5 kcal/mol)

reaction: ΔH (kcal/mol) | ΔG (kcal/mol) | log10 K
N#CCC=CBr + bromine (BrBr) = N#CCC(Br)C(Br)Br: -24.1 | -12.6 | 9.2
N#CCC=CBr + methane (C) = hydrogen cyanide (C#N) + CCC=CBr: 7.5 | 7.0 | -5.2
N#CCC=CBr + water (O) = NC(=O)CC=CBr: -19.3 | -7.9 | 5.8
N#CCC=CBr + hydrogen bromide (Br) = N#CCCC(Br)Br: -16.0 | -5.0 | 3.6
N#Cc1ccc(C=CBr)cc1 + hydrogen bromide (Br) = N#Cc1ccc(CC(Br)Br)cc1: -13.2 | -1.8 | 1.3
N#Cc1ccc(C=CBr)cc1 + chlorine (ClCl) = N#Cc1ccc(C=CBr)cc1Cl + hydrogen chloride (Cl): -27.1 | -26.5 | 19.5
N#Cc1ccc(C=CBr)cc1 + hydrogen chloride (Cl) = N#Cc1ccc(CC(Cl)Br)cc1: -11.5 | -0.3 | 0.2
N#Cc1ccc(C=CBr)cc1 + chlorine (ClCl) = N#Cc1ccc(C=CBr)c(Cl)c1 + hydrogen chloride (Cl): -27.5 | -26.7 | 19.6
NC(=O)C=CBr + hydrogen chloride (Cl) = NC(=O)CC(Cl)Br: -12.6 | -1.5 | 1.1
NC(=O)C=CBr + water (O) = NC(=O)C(O)CBr: -14.0 | -2.0 | 1.5
NC(=O)C=CBr + hydrogen bromide (Br) = NC(=O)C(Br)CBr: -15.9 | -4.3 | 3.2
NC(=O)C=CBr + methane (C) = CC=CBr + formamide (NC=O): 7.2 | 5.3 | -3.9